Calculated enthalpies of isomers (gas phase, 298.15 K, from a machine-learned potential, ±1.3 kJ/mol)

C16H24BrN3O2:

isomer: ΔH relative to the lowest isomer listed (kJ/mol)
CC(C)(CBr)c1ccnn1C(=O)O[C@H]1CC[C@H]2CNC[C@H]2C1: 0
CC(C)(CBr)c1ccnn1C(=O)O[C@H]1CC[C@@H]2CNC[C@@H]2C1: 4
CC(C)(CBr)c1ccnn1C(=O)O[C@H]1CC[C@@H]2CNC[C@H]2C1: 5
CC(C)(CBr)c1ccnn1C(=O)O[C@H]1CC[C@H]2CNC[C@@H]2C1: 10

C10H14N6O4:

CC(=O)N[C@]1([N+](=O)[O-])COC[C@@H]1NCc1nccnn1: 0
CC(=O)N[C@]1([N+](=O)[O-])COC[C@H]1NCc1nccnn1: 8

C12H9NO2:

N#Cc1ccc(/C=C/C=C/C(=O)O)cc1: 0
N#Cc1ccc(/C=C/C=C\C(=O)O)cc1: 3
N#Cc1ccc(/C=C\C=C\C(=O)O)cc1: 11
N#Cc1ccc(/C=C\C=C/C(=O)O)cc1: 18